Proton affinities, computed (gas phase, 298.15 K, ±3 kJ/mol)

COC1C(=O)NC(=O)C1N(C)C:

ion formed,atom,proton affinity (kJ/mol)
COC1C(=O)NC(=O)C1[NH+](C)C,N,939.2
COC1C(=O)NC(=[OH+])C1N(C)C,O,851.0
COC1C(=[OH+])NC(=O)C1N(C)C,O,847.9

COC1C(=O)NC(=O)C1OC(F)(F)F:

ion formed,atom,proton affinity (kJ/mol)
COC1C(=[OH+])NC(=O)C1OC(F)(F)F,O,805.4
COC1C(=O)NC(=[OH+])C1OC(F)(F)F,O,797.9
C[OH+]C1C(=O)NC(=O)C1OC(F)(F)F,O,763.2

COC1C(=O)NC(=O)C1c1ccc(C)cc1:

ion formed,atom,proton affinity (kJ/mol)
COC1C(=O)NC(=[OH+])C1c1ccc(C)cc1,O,852.5
COC1C(=[OH+])NC(=O)C1c1ccc(C)cc1,O,850.8
C[OH+]C1C(=O)NC(=O)C1c1ccc(C)cc1,O,806.2

COCC1C(=O)NC(=O)C1C1CCC1:

ion formed,atom,proton affinity (kJ/mol)
COCC1C(=[OH+])NC(=O)C1C1CCC1,O,880.3
COCC1C(=O)NC(=[OH+])C1C1CCC1,O,858.7

COCC1C(=O)NC(=O)C1CC#N:

ion formed,atom,proton affinity (kJ/mol)
COCC1C(=[OH+])NC(=O)C1CC#N,O,848.3
C[OH+]CC1C(=O)NC(=O)C1CC#N,O,842.5
COCC1C(=O)NC(=[OH+])C1CC#N,O,829.7
COCC1C(=O)NC(=O)C1CC#[NH+],N,808.0

COCC1C(=O)NC(=O)C1c1ccccc1:

ion formed,atom,proton affinity (kJ/mol)
COCC1C(=[OH+])NC(=O)C1c1ccccc1,O,877.8
COCC1C(=O)NC(=[OH+])C1c1ccccc1,O,865.8

COc1ccc(C2C(=O)NC(=O)C2C(F)F)cc1:

ion formed,atom,proton affinity (kJ/mol)
COc1ccc(C2C(=[OH+])NC(=O)C2C(F)F)cc1,O,842.7
COc1ccc(C2C(=O)NC(=[OH+])C2C(F)F)cc1,O,831.8
C[OH+]c1ccc(C2C(=O)NC(=O)C2C(F)F)cc1,O,774.8

COc1ccc(C2C(=O)NC(=O)C2CN)cc1:

ion formed,atom,proton affinity (kJ/mol)
COc1ccc(C2C(=O)NC(=O)C2C[NH3+])cc1,N,936.5
COc1ccc(C2C(=[OH+])NC(=O)C2CN)cc1,O,875.3
C[OH+]c1ccc(C2C(=O)NC(=O)C2CN)cc1,O,783.4